Computed bond strengths (isolated molecules, 298.15 K, some bonds left out, ±0.5 kcal/mol)

CC(C)CC(C)(C)C(C)C:

bond	radicals formed	bond dissociation enthalpy (kcal/mol)
C-C	[CH3] + C[CH]CC(C)(C)C(C)C	85.3
C-C	C[CH]C + [CH2]C(C)(C)C(C)C	84.1
C-C	[CH2]C(C)C + C[C](C)C(C)C	81.8
C-C	C[C](CC(C)C)C(C)C + [CH3]	82.5
C-C	C[C](C)CC(C)C + C[CH]C	79.1
C-H	[CH2]C(C)CC(C)(C)C(C)C + [H]	100.7
C-H	C[C](C)CC(C)(C)C(C)C + [H]	94.8
C-H	CC(C)[CH]C(C)(C)C(C)C + [H]	96.5
C-H	[CH2]C(C)(CC(C)C)C(C)C + [H]	100.4
C-H	C[C](C)C(C)(C)CC(C)C + [H]	94.9
C-H	[CH2]C(C)C(C)(C)CC(C)C + [H]	101.0

CC(C)CC(C)(C)C(N)=O:

bond	radicals formed	bond dissociation enthalpy (kcal/mol)
C-C	[CH3] + C[CH]CC(C)(C)C(N)=O	87.1
C-C	C[CH]C + [CH2]C(C)(C)C(N)=O	86.0
C-C	[CH2]C(C)C + C[C](C)C(N)=O	79.3
C-C	C[C](CC(C)C)C(N)=O + [CH3]	79.4
C-C	C[C](C)CC(C)C + N[C]=O	82.7
C-N	CC(C)CC(C)(C)[C]=O + [NH2]	97.2
C-H	[CH2]C(C)CC(C)(C)C(N)=O + [H]	101.3
C-H	C[C](C)CC(C)(C)C(N)=O + [H]	95.6
C-H	CC(C)[CH]C(C)(C)C(N)=O + [H]	98.2
C-H	[CH2]C(C)(CC(C)C)C(N)=O + [H]	101.1
N-H	CC(C)CC(C)(C)C([NH])=O + [H]	111.2

CC(C)CC(C)(C)C1CC1:

bond	radicals formed	bond dissociation enthalpy (kcal/mol)
C-C	[CH3] + C[CH]CC(C)(C)C1CC1	85.6
C-C	C[CH]C + [CH2]C(C)(C)C1CC1	85.4
C-C	[CH2]C(C)C + C[C](C)C1CC1	81.5
C-C	C[C](CC(C)C)C1CC1 + [CH3]	81.5
C-C	C[C](C)CC(C)C + [CH]1CC1	92.1
C-H	[CH2]C(C)CC(C)(C)C1CC1 + [H]	101.1
C-H	C[C](C)CC(C)(C)C1CC1 + [H]	94.4
C-H	CC(C)[CH]C(C)(C)C1CC1 + [H]	97.6
C-H	[CH2]C(C)(CC(C)C)C1CC1 + [H]	101.3
C-H	CC(C)CC(C)(C)[C]1CC1 + [H]	104.6
C-H	CC(C)CC(C)(C)C1[CH]C1 + [H]	108.0

CC(C)CC(C)(C)C=O:

bond	radicals formed	bond dissociation enthalpy (kcal/mol)
C-C	[CH3] + C[CH]CC(C)(C)C=O	87.1
C-C	C[CH]C + [CH2]C(C)(C)C=O	86.3
C-C	[CH2]C(C)C + C[C](C)C=O	74.6
C-C	C[C](C=O)CC(C)C + [CH3]	75.1
C-C	C[C](C)CC(C)C + [CH]=O	80.2
C-H	[CH2]C(C)CC(C)(C)C=O + [H]	101.1
C-H	C[C](C)CC(C)(C)C=O + [H]	95.7
C-H	CC(C)[CH]C(C)(C)C=O + [H]	98.1
C-H	[CH2]C(C)(C=O)CC(C)C + [H]	101.4
C-H	CC(C)CC(C)(C)[C]=O + [H]	89.1

CC(C)CC(C)(C)CN:

bond	radicals formed	bond dissociation enthalpy (kcal/mol)
C-C	[CH3] + C[CH]CC(C)(C)CN	85.6
C-C	C[CH]C + [CH2]C(C)(C)CN	84.5
C-C	[CH2]C(C)C + C[C](C)CN	83.8
C-C	C[C](CN)CC(C)C + [CH3]	84.4
C-C	C[C](C)CC(C)C + [CH2]N	76.5
C-N	[CH2]C(C)(C)CC(C)C + [NH2]	84.8
C-H	[CH2]C(C)CC(C)(C)CN + [H]	100.6
C-H	C[C](C)CC(C)(C)CN + [H]	93.9
C-H	CC(C)[CH]C(C)(C)CN + [H]	96.9
C-H	[CH2]C(C)(CN)CC(C)C + [H]	100.9
C-H	CC(C)CC(C)(C)[CH]N + [H]	91.6
N-H	CC(C)CC(C)(C)C[NH] + [H]	98.7

CC(C)CC(C)(C)CO:

bond	radicals formed	bond dissociation enthalpy (kcal/mol)
C-C	[CH3] + C[CH]CC(C)(C)CO	85.2
C-C	C[CH]C + [CH2]C(C)(C)CO	84.4
C-C	[CH2]C(C)C + C[C](C)CO	84.0
C-C	C[C](CO)CC(C)C + [CH3]	84.4
C-C	C[C](C)CC(C)C + [CH2]O	81.2
C-O	[CH2]C(C)(C)CC(C)C + [OH]	93.8
C-H	[CH2]C(C)CC(C)(C)CO + [H]	100.8
C-H	C[C](C)CC(C)(C)CO + [H]	94.7
C-H	CC(C)[CH]C(C)(C)CO + [H]	98.0
C-H	[CH2]C(C)(CO)CC(C)C + [H]	100.2
C-H	CC(C)CC(C)(C)[CH]O + [H]	95.0
O-H	CC(C)CC(C)(C)C[O] + [H]	104.1

CC(C)CC(C)(C)Cc1ccccc1:

bond	radicals formed	bond dissociation enthalpy (kcal/mol)
C-C	[CH3] + C[CH]CC(C)(C)Cc1ccccc1	85.0
C-C	C[CH]C + [CH2]C(C)(C)Cc1ccccc1	85.2
C-C	[CH2]C(C)C + C[C](C)Cc1ccccc1	83.6
C-C	C[C](Cc1ccccc1)CC(C)C + [CH3]	84.4
C-C	C[C](C)CC(C)C + [CH2]c1ccccc1	72.3
C-C	[CH2]C(C)(C)CC(C)C + [c]1ccccc1	102.4
C-H	[CH2]C(C)CC(C)(C)Cc1ccccc1 + [H]	101.4
C-H	C[C](C)CC(C)(C)Cc1ccccc1 + [H]	94.7
C-H	CC(C)[CH]C(C)(C)Cc1ccccc1 + [H]	97.8
C-H	[CH2]C(C)(Cc1ccccc1)CC(C)C + [H]	101.9
C-H	CC(C)CC(C)(C)[CH]c1ccccc1 + [H]	90.0
C-H	CC(C)CC(C)(C)Cc1[c]cccc1 + [H]	112.0
C-H	CC(C)CC(C)(C)Cc1c[c]ccc1 + [H]	112.4
C-H	CC(C)CC(C)(C)Cc1cc[c]cc1 + [H]	112.9

CC(C)CC(C)(C)Cl:

bond	radicals formed	bond dissociation enthalpy (kcal/mol)
C-C	[CH3] + C[CH]CC(C)(C)Cl	86.2
C-C	C[CH]C + [CH2]C(C)(C)Cl	85.3
C-C	[CH2]C(C)C + C[C](C)Cl	85.0
C-C	C[C](Cl)CC(C)C + [CH3]	85.1
C-Cl	C[C](C)CC(C)C + [Cl]	83.3
C-H	[CH2]C(C)CC(C)(C)Cl + [H]	101.0
C-H	C[C](C)CC(C)(C)Cl + [H]	95.0
C-H	CC(C)[CH]C(C)(C)Cl + [H]	96.8
C-H	[CH2]C(C)(Cl)CC(C)C + [H]	101.6